## Reaction enthalpies from bond strengths (calculated, isolated molecules, 298.15 K, bond dissociation enthalpies in kJ/mol, machine-learned potential, ±2 kJ/mol)

C#CCN=CC=Cc1ccc(F)cc1 + chlorine (ClCl) → chloromethylacetylene (C#CCCl) + Fc1ccc(C=CC=NCl)cc1; broken C-N in C#CCN=CC=Cc1ccc(F)cc1 264.8, Cl-Cl in chlorine (ClCl) 242.0; formed C-Cl in chloromethylacetylene (C#CCCl) 291.3, N-Cl in Fc1ccc(C=CC=NCl)cc1 235.1; ΔH 506.8 - 526.4 = -19.6 kJ/mol

C#CN=CC=C + chloromethane (CCl) → C=CC=NC#CC + hydrogen chloride (Cl); broken C-H in C#CN=CC=C 507.5, C-Cl in chloromethane (CCl) 349.7; formed C-C in C=CC=NC#CC 473.5, H-Cl in hydrogen chloride (Cl) 431.1; ΔH 857.2 - 904.6 = -47.4 kJ/mol